## Calculated deprotonation enthalpies (isolated molecules, 298.15 K, from a machine-learned potential, ±0.02 eV)

### CNC1SC1C(C)=O

ion formed	atom	deprotonation enthalpy (eV)
[CH2-]C(=O)C1SC1NC	C	15.550
CNC1S[C-]1C(C)=O	C	15.789

### CNCC1CCOC1

ion formed	atom	deprotonation enthalpy (eV)
C[N-]CC1CCOC1	N	16.752

### CNCC1CN1C(=O)O

ion formed	atom	deprotonation enthalpy (eV)
CNCC1CN1C(=O)[O-]	O	14.672
C[N-]CC1CN1C(=O)O	N	16.575

### CNCc1ccno1

ion formed	atom	deprotonation enthalpy (eV)
C[N-]Cc1ccno1	N	16.451

### CNCc1cnco1

ion formed	atom	deprotonation enthalpy (eV)
C[N-]Cc1cnco1	N	16.643

### CNCc1ncns1

ion formed	atom	deprotonation enthalpy (eV)
C[N-]Cc1ncns1	N	16.201

### CNCc1ncsn1

ion formed	atom	deprotonation enthalpy (eV)
C[N-]Cc1ncsn1	N	16.690

### CNCc1nnc[nH]1

ion formed	atom	deprotonation enthalpy (eV)
CNCc1nnc[n-]1	N	14.636
C[N-]Cc1nnc[nH]1	N	16.128

### CNCc1nnon1

ion formed	atom	deprotonation enthalpy (eV)
C[N-]Cc1nnon1	N	16.265

### CNc1c(F)coc1F

ion formed	atom	deprotonation enthalpy (eV)
C[N-]c1c(F)coc1F	N	15.864

### CNc1c[nH]cn1

ion formed	atom	deprotonation enthalpy (eV)
CNc1c[n-]cn1	N	15.246
C[N-]c1c[nH]cn1	N	16.341